# Calculated geometry (isolated molecules, Å, at the energy minimum)

26
C9H15NO
H -1.1395 -0.3302 0.1961
C -0.5040 -2.3092 -0.2640
H -0.4434 -2.8872 -2.4074
H 3.1568 0.7697 0.4210
H 2.3741 2.3189 0.0461
H -0.6858 1.0554 1.8704
H -0.5987 -1.2399 1.5964
H 0.2212 -3.0714 -0.0234
O 1.9392 -1.0769 -0.0156
H 0.3535 1.5687 -1.4223
H -2.7140 -2.1614 -0.4180
H 0.4279 2.3795 2.0554
N 1.1472 0.8396 0.8947
C -0.9007 -2.2084 -1.7050
H -2.0601 -3.8326 -0.7153
H -1.4202 3.1097 0.5473
H -0.9475 2.8233 -1.8154
C 2.4320 1.4992 0.7642
C -1.8658 -2.7716 -0.6939
C 0.0404 1.6616 1.3286
C -0.6568 2.4105 0.2244
C -0.4037 2.2588 -1.0730
H -1.1067 -1.2212 -2.0937
C 1.0010 -0.4391 0.4343
H 2.7438 1.9007 1.7287
C -0.3905 -1.0463 0.5394
SMILES: C=CCN(C)C(=O)CC1CC1